**Bond dissociation enthalpy by substituent, computed (isolated molecules, 298.15 K, ±2 kJ/mol)**

substituent: molecule | product | bond dissociation enthalpy (kJ/mol)
4-nitrophenyl: NCC(CO)c1ccc([N+](=O)[O-])cc1 | NC[C](CO)c1ccc([N+](=O)[O-])cc1 + [H] | 373
dihydroxyboryl: NCC(CO)B(O)O | NC[C](CO)B(O)O + [H] | 387
chloro: NCC(Cl)CO | NC[C](Cl)CO + [H] | 409
methyl: CC(CN)CO | C[C](CN)CO + [H] | 414
acetoxy: CC(=O)OC(CN)CO | CC(=O)O[C](CN)CO + [H] | 415
methoxymethyl: COCC(CN)CO | COC[C](CN)CO + [H] | 415
trifluoromethyl: NCC(CO)C(F)(F)F | NC[C](CO)C(F)(F)F + [H] | 417
H: NCCCO | NC[CH]CO + [H] | 422

cyano: N#Cc1cccc(C(=O)OCC(F)(F)F)c1 | N#Cc1c[c]ccc1 + O=[C]OCC(F)(F)F | 454
trifluoromethyl: O=C(OCC(F)(F)F)c1cccc(C(F)(F)F)c1 | O=[C]OCC(F)(F)F + FC(F)(F)c1c[c]ccc1 | 456
hydroxymethyl: O=C(OCC(F)(F)F)c1cccc(CO)c1 | O=[C]OCC(F)(F)F + OCc1c[c]ccc1 | 458
vinyl: C=Cc1cccc(C(=O)OCC(F)(F)F)c1 | C=Cc1c[c]ccc1 + O=[C]OCC(F)(F)F | 458
methylthio: CSc1cccc(C(=O)OCC(F)(F)F)c1 | CSc1c[c]ccc1 + O=[C]OCC(F)(F)F | 458
carbamoyl: NC(=O)c1cccc(C(=O)OCC(F)(F)F)c1 | NC(=O)c1c[c]ccc1 + O=[C]OCC(F)(F)F | 459
ethyl: CCc1cccc(C(=O)OCC(F)(F)F)c1 | CCc1c[c]ccc1 + O=[C]OCC(F)(F)F | 459
dimethylamino: CN(C)c1cccc(C(=O)OCC(F)(F)F)c1 | CN(C)c1c[c]ccc1 + O=[C]OCC(F)(F)F | 460

trimethylsilyl: C[Si](C)(C)CCCBr | C[Si](C)(C)CC[CH]Br + [H] | 414
mercapto: SCCCBr | SCC[CH]Br + [H] | 415
methylthio: CSCCCBr | CSCC[CH]Br + [H] | 415
4-(trifluoromethyl)phenyl: FC(F)(F)c1ccc(CCCBr)cc1 | FC(F)(F)c1ccc(CC[CH]Br)cc1 + [H] | 415
acetyl: CC(=O)CCCBr | CC(=O)CC[CH]Br + [H] | 415
phenyl: BrCCCc1ccccc1 | Br[CH]CCc1ccccc1 + [H] | 415
ethynyl: C#CCCCBr | C#CCC[CH]Br + [H] | 416
bromo: BrCCCBr | Br[CH]CCBr + [H] | 416